Conformers (computed, isolated molecules, atoms numbered as in the SMILES, hydrogens last, ±0.004 eV):

**C=CC(=O)[C@]1(OC(N)=O)[C@](N)(NC)[C@@]1(NC(C)=O)OCNN**

conformer	shape	energy above the lowest (eV)
1	C1-C2-C3-O4 5°; C2-C3-C5-O6 5°; C3-C5-O6-C7 82°; C5-O6-C7-N8 -10°; O6-C7-N8-H26 174°; hydrogen bond N8-H···O18 1.86 Å; hydrogen bond N12-H···O4 2.04 Å	0.000
2	C1-C2-C3-O4 -12°; C2-C3-C5-O6 -4°; C3-C5-O6-C7 -84°; C5-O6-C7-N8 -180°; O6-C7-N8-H26 17°; hydrogen bond N12-H···O4 1.99 Å	0.197
3	C1-C2-C3-O4 146°; C2-C3-C5-O6 -12°; C3-C5-O6-C7 -71°; C5-O6-C7-N8 -178°; O6-C7-N8-H26 -15°; hydrogen bond N12-H···O4 1.98 Å	0.216
4	C1-C2-C3-O4 -2°; C2-C3-C5-O6 -11°; C3-C5-O6-C7 -74°; C5-O6-C7-N8 -169°; O6-C7-N8-H26 23°; hydrogen bond N11-H···O19 2.22 Å; hydrogen bond N12-H···O4 2.22 Å	0.263
5	C1-C2-C3-O4 1°; C2-C3-C5-O6 14°; C3-C5-O6-C7 75°; C5-O6-C7-N8 171°; O6-C7-N8-H26 -168°; hydrogen bond N12-H···O4 2.14 Å; hydrogen bond N15-H···O4 2.22 Å	0.269

**C=CC(=O)[C@H]1C[C@](/C=N/O)(B(O)O)CCO1**

conformer	shape	energy above the lowest (eV)
1	C1-C2-C3-O4 3°; C2-C3-C5-C6 -127°; C6-C7-C8-N9 -59°; C8-N9-O10-H24 -173°; C6-C7-B11-O12 -93°; hydrogen bond O13-H···N9 2.04 Å	0.000
2	C1-C2-C3-O4 -2°; C2-C3-C5-C6 -93°; C6-C7-C8-N9 -176°; C8-N9-O10-H24 179°; C6-C7-B11-O12 156°; hydrogen bond O12-H···N9 1.98 Å	0.028
3	C1-C2-C3-O4 -2°; C2-C3-C5-C6 -104°; C6-C7-C8-N9 -10°; C8-N9-O10-H24 -179°; C6-C7-B11-O12 21°; C3 on C5 equatorial; C8 on C7 equatorial; B11 on C7 axial	0.044
4	C1-C2-C3-O4 175°; C2-C3-C5-C6 178°; C6-C7-C8-N9 -11°; C8-N9-O10-H24 -180°; C6-C7-B11-O12 18°; C3 on C5 equatorial; C8 on C7 equatorial; B11 on C7 axial	0.049
5	C1-C2-C3-O4 2°; C2-C3-C5-C6 70°; C6-C7-C8-N9 -10°; C8-N9-O10-H24 -179°; C6-C7-B11-O12 21°; C3 on C5 equatorial; C8 on C7 equatorial; B11 on C7 axial	0.060